Isomers (computed, gas phase, 298.15 K):

**C8H10N4S (±0.2 kcal/mol)**

isomer	ΔH relative to the lowest isomer listed (kcal/mol)
C(/CSC1CC1)=N/c1nccnn1	1.6
C(/CSC1CC1)=N\c1nccnn1	0.0

**C7H8N2O2S (±0.5 kcal/mol)**

isomer	ΔH relative to the lowest isomer listed (kcal/mol)
CS[C@@H]1C(=O)NC(=O)[C@H]1CC#N	0.0
O=[N+]([O-])Nc1cccc(CS)c1	89.2